## Electron affinities of radicals (calculated, isolated molecules, 298.15 K, ±2 kJ/mol)

radical: anion | electron affinity (kJ/mol)
- [C]#CCCC=C=CC(C)C: [C-]#CCCC=C=CC(C)C | 288.8